Geometry, calculated (gas phase, Å, at the energy minimum)

CO[C@@]12SC[C@@H](C)C[C@@H]1CCC[C@@]2(C#N)/C=C/c1cncnn1, C17H22N4OS:

45
C17H22N4OS
H -1.2666 3.5297 -2.5349
H -2.1612 2.1173 -1.9651
H -3.4116 3.5848 -0.3014
C -1.2714 3.2841 -0.3810
C -1.2556 2.1511 0.6417
C -2.4967 4.1650 -0.1706
C 1.1085 -1.7306 -0.0689
H -2.1836 1.5847 0.5427
H 1.1451 2.2734 1.9219
H -2.5162 4.9919 -0.8805
H -0.9857 -1.8705 -2.0979
H 2.7128 1.0444 -1.2562
H 2.0379 -2.2926 -0.0729
H -0.8640 -1.6590 0.6870
N 1.0798 -5.5152 2.0195
C 0.0741 -2.1911 0.6400
H -0.2472 0.3885 1.2643
N -0.8337 -3.5543 2.3496
H -0.3742 3.8967 -0.2604
C 0.1248 -3.4247 1.4294
C -0.0153 0.4946 -0.8368
H 3.3445 1.3715 1.1145
H 1.4541 2.6886 0.2411
C -1.5212 -0.9202 -2.1169
N -0.8425 -4.6373 3.1238
S 0.1922 1.7382 -2.1766
N 1.6866 -1.3697 -3.3505
H 0.0723 -6.4008 3.6000
H -1.2496 -0.3692 -3.0169
O -1.2589 -0.1562 -0.9473
H 1.8233 -4.3886 0.4714
C 2.4065 0.8737 0.8674
C -1.2717 2.7274 -1.7966
C 1.0764 -4.4426 1.2532
H 2.2561 0.0850 1.6091
C 2.5149 0.2654 -0.5200
C 0.1065 -5.5454 2.9414
H 3.3351 -0.4518 -0.5777
C 1.2489 1.8578 0.9178
H -2.5901 -1.1133 -2.1084
C 1.2103 -0.4760 -0.9207
C 1.4325 -0.9544 -2.3007
H -1.2502 2.5796 1.6472
C -0.0692 1.1881 0.5396
H -2.5066 4.5820 0.8363

Rotational constants (GHz): 0.436, 0.148, 0.136

CO[C@@]12SC[C@@H](C)C[C@H]1CCC[C@@]2(C#N)/C=C/c1cncnn1, C17H22N4OS:

45
C17H22N4OS
C -0.1932 -2.7013 -1.5885
H 1.4347 -1.6849 4.6852
C 1.6608 0.1486 2.6489
H -2.2076 0.4676 2.0737
H 0.2674 -2.2231 2.5050
H 3.0840 -1.0555 4.6615
C 0.9849 -1.9014 0.5078
H -1.7115 -1.1925 -1.3198
N -1.4361 5.2327 -2.5391
C -2.7289 5.2840 -2.8924
C -1.3719 1.5151 -2.2019
H -0.9733 1.5041 1.3238
C -0.9726 4.0170 -2.3268
H 3.1491 -1.2980 2.1815
H -0.8624 -2.9902 0.4385
C 0.1914 -0.2230 -1.2343
C 1.5031 -0.3431 -1.9012
H 0.7299 -2.8197 -2.1608
N -3.0717 3.0309 -2.8430
C -0.2723 1.1908 -1.5179
H 0.5535 -3.9393 0.0093
H 1.6218 -3.2393 2.0401
S 1.5110 0.7827 0.9659
H 0.3733 1.9681 -1.1266
N 2.5037 -0.4382 -2.4747
C 2.3826 -1.7104 4.1445
C 0.0783 -2.9646 -0.1145
H -3.1568 6.2599 -3.0702
C 1.2272 -2.2217 1.9806
C -1.8020 2.8906 -2.4565
H 1.9461 -1.9056 -0.0133
C -0.7432 -1.2988 -1.8112
C -1.6173 0.6372 1.1766
N -3.5470 4.2548 -3.0649
O -0.8532 -0.5453 0.9832
H 0.0736 3.9221 -2.0653
H -0.9037 -3.4304 -1.9786
C 0.3807 -0.4972 0.3071
C 2.1848 -1.2780 2.6975
H -2.2847 0.8201 0.3365
H 2.3419 0.8374 3.1491
H -2.0523 0.7626 -2.5768
H 2.7687 -2.7282 4.1956
H -0.8798 -1.1115 -2.8763
H 0.6887 0.2149 3.1427

Rotational constants (GHz): 0.474, 0.139, 0.127

C=C(C(C)=O)C(=O)[C@@]1(C[C@@H](O)CO)CNCS1, C11H17NO4S:

34
C11H17NO4S
O 2.2825 1.0741 0.3008
H 0.2378 -3.5919 0.3971
H 2.8296 -2.7643 -0.2521
H -1.6262 2.7282 -1.0313
H -0.0798 3.3142 -1.8594
H -4.3661 0.6211 1.2680
S -2.6531 0.1689 -0.4261
O 2.5811 -1.1381 -1.5275
C -3.6582 -0.1862 1.1091
H -4.1887 -1.1169 0.9234
H -0.8416 -1.9415 -0.9117
H 2.9476 -0.5119 -0.8951
H 3.4321 2.4864 -1.3798
C -1.0874 -0.2884 0.4237
H 2.1345 3.7003 -1.3582
H 1.4256 -1.1028 0.9200
C 0.9806 -1.8013 0.2105
H 2.0434 2.3401 -2.4771
H 1.6119 -2.9038 -1.5264
C 2.0496 -2.2226 -0.7924
C 0.1770 1.8841 -0.3330
C -1.5664 -0.9976 1.7070
C -0.4319 1.0498 0.7730
C 1.6595 1.8164 -0.4387
O 0.5990 -2.9283 0.9909
C -0.2141 -1.1531 -0.4861
H 0.1500 -0.5584 -1.3259
C -0.5516 2.6860 -1.1173
H -2.4794 0.5812 2.5562
O -0.4062 1.4749 1.9075
H -0.7858 -1.0038 2.4628
C 2.3631 2.6428 -1.4803
N -2.7531 -0.3291 2.2087
H -1.8155 -2.0286 1.4595

Rotational constants (GHz): 0.551, 0.385, 0.281

C[Si](C)(C)[C@@H]1CCCN[C@@H]1OCc1cnsn1, C11H21N3OSSi:

38
C11H21N3OSSi
O 0.8126 0.0643 -0.9499
N -0.6545 -1.8407 -1.2583
C 0.3429 -2.8574 -0.9478
H 2.0164 0.6925 -2.4217
H 1.6004 -1.4603 1.0905
H -1.4244 -1.0822 1.1715
C 1.6304 1.3690 1.9466
H 0.5353 -1.9849 2.3845
H -1.2556 0.0812 -0.9287
Si -0.1731 0.9023 1.8168
H 0.5400 3.1051 -2.4535
H -1.9324 0.4554 3.5130
S -1.9706 1.6222 -4.2251
C 0.3395 -3.1134 0.5507
H 1.1006 -3.8545 0.8004
H -2.1807 1.9925 0.8353
N -1.1908 2.9048 -3.5982
C 1.0493 0.1994 -2.3349
H 2.1989 0.6105 2.4870
H -0.6333 -3.5216 0.8335
H 1.3544 -2.5598 -1.2582
H 1.1110 -0.7733 -2.8284
C -0.4218 -0.7304 0.8991
H 0.0815 -3.7635 -1.4929
C -0.1365 2.4316 -2.9584
H -0.8204 -1.7351 -2.2493
N -0.9839 0.4389 -3.7004
H -0.7225 2.4460 -0.0491
H -0.3695 -0.1484 4.0613
C 0.5887 -1.8118 1.3074
C -0.4442 -0.5811 -0.6155
H -0.7242 1.5741 4.1436
C -0.8639 0.6745 3.5420
H 2.0734 1.4812 0.9574
C -1.1270 2.2556 0.9461
C -0.0085 1.0179 -3.0140
H -1.0781 3.1883 1.5106
H 1.7409 2.3112 2.4868

Rotational constants (GHz): 0.566, 0.266, 0.210

C[Si](C)(C)[C@@H]1CCCN[C@H]1OCc1cnsn1, C11H21N3OSSi:

38
C11H21N3OSSi
H -1.9375 2.0975 -1.7603
H -4.4997 0.9692 1.4402
C 1.5071 -1.3557 -2.3319
C -3.7327 0.2094 1.2820
C 1.7568 0.1794 0.9307
N 4.8680 -1.9844 -0.8408
C -2.7455 1.5475 -1.2757
H -3.4699 -0.1999 2.2587
H -0.6784 2.7675 1.0290
H -1.6028 -1.2664 -0.2379
O 0.6000 -1.4442 -1.2542
C 0.0944 -0.1606 -0.8110
H 1.2319 -0.5576 2.8760
H -2.3597 3.2134 1.3570
H -1.4996 2.1550 2.4695
Si -2.2403 0.9426 0.4226
H 1.7528 1.0040 -0.9466
C 0.7363 -0.0937 2.0222
H -0.3114 0.3333 -1.6995
H 2.3004 -0.7479 0.7057
S 5.1083 -0.4545 -1.3425
H 2.4861 0.9174 1.2629
C 3.6370 -2.3084 -1.1912
H 3.2437 -3.2861 -0.9568
H 0.3200 0.8553 2.3592
C -1.6299 2.4029 1.4157
H 1.3732 -2.2579 -2.9292
C 2.9326 -1.2744 -1.8666
H 0.0503 -1.9950 1.3071
N 3.6525 -0.1742 -2.0179
C -0.9955 -0.4672 0.2032
H 1.2927 -0.4889 -2.9635
H -1.1415 -1.1374 2.2655
C -0.3718 -1.0058 1.5019
H -3.0324 0.7220 -1.9295
H -4.1761 -0.5945 0.6922
N 1.0806 0.7165 -0.2482
H -3.6000 2.2218 -1.1979

Rotational constants (GHz): 0.917, 0.194, 0.188

CC(C)(C)C[C@@](N)(O)C1CC1, C9H19NO:

30
C9H19NO
H 0.7343 -0.8486 1.5721
C 2.3786 0.5116 2.1022
H -0.3138 1.5484 -0.6532
C -1.3519 -0.3228 -0.6430
H 1.9864 1.6004 -1.4175
C 1.2224 0.0597 1.2528
C -2.3770 0.1276 -1.6884
H -2.0880 1.0419 0.8800
H -2.0849 -2.3449 -0.6790
H 2.7553 -1.1500 -0.4238
C -1.1325 -1.8252 -0.8002
C 1.0722 1.2597 2.1325
H 1.8906 -0.9647 -1.7975
H -2.0266 -0.0887 -2.6987
C -1.9468 -0.0306 0.7364
H 3.2045 0.9946 1.6058
O 2.1241 1.3329 -0.5058
H -0.7394 -2.0641 -1.7891
H 0.4467 1.1691 3.0078
H -3.3245 -0.3919 -1.5408
H -0.4268 -2.2128 -0.0697
H -2.9215 -0.5135 0.8230
C -0.0817 0.5112 -0.9069
H 2.6321 -0.0972 2.9565
C 1.2719 0.2023 -0.2499
N 1.8201 -1.0211 -0.7892
H 0.1039 0.4914 -1.9900
H 1.0581 2.2220 1.6441
H -1.3208 -0.3970 1.5456
H -2.5649 1.2004 -1.6159

Rotational constants (GHz): 1.676, 0.764, 0.680